## Isomers, computed (isolated molecules, 298.15 K)

### C11H17F2N9O2 (±0.04 eV)

isomer,ΔH relative to the lowest isomer listed (eV)
C#C[C@@H]1[C@@H](NN)[C@@](F)(N(C)C)N[C@]1(O[C@@H](F)c1nnn[nH]1)C(N)=O,0.000
CC(C)(c1nn[nH]c1NCNc1cnnnc1C(F)F)[C@@H](O)NO,0.572

### C8H10N2O3S (±0.03 eV)

isomer,ΔH relative to the lowest isomer listed (eV)
CC(=O)Nc1ccccc1S(N)(=O)=O,0.000
NCNS(=O)(=O)c1cccc(C=O)c1,1.096
C[S@@](=O)NC(=O)NOc1ccccc1,2.424
CN(C[N+](=O)[O-])C(=O)Cc1cccs1,3.143

### C9H16S (±0.009 eV)

isomer,ΔH relative to the lowest isomer listed (eV)
CS[C@@H]1CC[C@H]2CC[C@H]2C1,0.000
CS[C@@H]1CC[C@@H]2CC[C@@H]2C1,0.003
CS[C@@H]1CC[C@H]2CC[C@@H]2C1,0.219
CS[C@@H]1CC[C@@H]2CC[C@H]2C1,0.255

### C14H27NO2 (±0.012 eV)

isomer,ΔH relative to the lowest isomer listed (eV)
C[C@@H]1C[C@@H](O[C@H](C)N)C[C@H]2OCCCC[C@@H]2C1,0.000
C[C@@H]1C[C@@H](O[C@H](C)N)C[C@H]2OCCCC[C@H]2C1,0.010
C[C@@H]1C[C@H](O[C@@H](C)N)C[C@H]2OCCCC[C@H]2C1,0.020
C[C@@H]1C[C@H](O[C@H](C)N)C[C@@H]2OCCCC[C@H]2C1,0.041

### C17H26O2S3 (±0.014 eV)

isomer,ΔH relative to the lowest isomer listed (eV)
O=C(O[C@@H]1CCC[C@@H]2SCC[C@H]2[C@@H]2CSC[C@@H]21)[C@H]1CCCS1,0.000
O=C(O[C@@H]1CCC[C@@H]2SCC[C@@H]2[C@H]2CSC[C@H]21)[C@@H]1CCCS1,0.019
O=C(O[C@@H]1CCC[C@@H]2SCC[C@@H]2[C@H]2CSC[C@H]21)[C@H]1CCCS1,0.061
O=C(O[C@@H]1CCC[C@@H]2SCC[C@@H]2[C@@H]2CSC[C@@H]21)[C@H]1CCCS1,0.223

### C18H26N2O2S (±0.014 eV)

isomer,ΔH relative to the lowest isomer listed (eV)
O=C[C@@H](NC1CCSCC1)c1[nH]ccc1/C=C/[C@@H]1CCCCO1,0.000
O=C[C@@H](NC1CCSCC1)c1[nH]ccc1/C=C\[C@@H]1CCCCO1,0.072
O=C[C@@H](NC1CCSCC1)c1[nH]ccc1/C=C\[C@H]1CCCCO1,0.077
O=C[C@@H](NC1CCSCC1)c1[nH]ccc1/C=C/[C@H]1CCCCO1,0.136

### C4H9BrN2 (±0.007 eV)

isomer,ΔH relative to the lowest isomer listed (eV)
CN(/C=C/Br)CN,0.000
CN(/C=C\Br)CN,0.106

### C14H23NO (±0.011 eV)

isomer,ΔH relative to the lowest isomer listed (eV)
C=C[C@@H]1N[C@@H]2CC[C@@H](OC3CC3)[C@]12C(C)C,0.000
C=C[C@@H]1N[C@@H]2CC[C@H](OC3CC3)[C@]12C(C)C,0.060
C=C[C@@H]1N[C@@H]2CC[C@H](OC3CC3)[C@@]12C(C)C,1.415